# Heats of reaction, computed (gas phase, 298.15 K, machine-learned potential, ±2 kJ/mol)

| reaction | type | heat of reaction (kJ/mol) | Gibbs energy of reaction (kJ/mol) |
| --- | --- | --- | --- |
| CCOC1CCSC1 + methane (C) ⇌ ethane (CC) + COC1CCSC1 | exchange of groups with methane | 25 | 22 |
| CCOC1CCSC1 + chlorine (ClCl) ⇌ CC(Cl)OC1CCSC1 + hydrogen chloride (Cl) | chlorination of a saturated carbon | -146 | -142 |
| CCOC1CCSC1 + hydrogen peroxide (OO) ⇌ CCOC1CCS(=O)C1 + water (O) | oxidation of the sulfur atom with hydrogen peroxide | -217 | -211 |
| CCOC1CCSC1 + chlorine (ClCl) ⇌ ClCCOC1CCSC1 + hydrogen chloride (Cl) | chlorination of a saturated carbon | -113 | -112 |
| C=CCSC=CC + methane (C) ⇌ C=CCSC=C + ethane (CC) | exchange of groups with methane | 23 | 20 |
| C=CCSC=CC + hydrogen bromide (Br) ⇌ C=CCSCC(C)Br | addition of hydrogen bromide to the C=C bond | -73 | -25 |
| C=CCSC=CC + chlorine (ClCl) ⇌ C=CCSC=CCCl + hydrogen chloride (Cl) | chlorination of a saturated carbon | -115 | -112 |
| C=CCSC=CC + water (O) ⇌ CC=CSCCCO | addition of water to the C=C bond | -36 | 11 |
| C=CCSC=CC + chlorine (ClCl) ⇌ C=CC(Cl)SC=CC + hydrogen chloride (Cl) | chlorination of a saturated carbon | -114 | -112 |
| C=CCSC=CC + hydrogen ([H][H]) ⇌ CC=CSCCC | hydrogenation of the C=C bond | -126 | -90 |
| C=CCSC=CC + 1,3-butadiene (C=CC=C) ⇌ C=CCSC1CC=CCC1C | Diels-Alder reaction with 1,3-butadiene | -159 | -94 |
| C=CCSC=CC + hydrogen bromide (Br) ⇌ CC=CSCC(C)Br | addition of hydrogen bromide to the C=C bond | -82 | -36 |
| OCc1nc(F)co1 + methane (C) ⇌ methanol (CO) + Cc1nc(F)co1 | exchange of groups with methane | 12 | 4 |
| OCc1nc(F)co1 + nitric acid (O[N+](=O)[O-]) ⇌ O=[N+]([O-])c1oc(CO)nc1F + water (O) | nitration of the aromatic ring with nitric acid | -83 | -77 |
| OCc1nc(F)co1 + chlorine (ClCl) ⇌ OC(Cl)c1nc(F)co1 + hydrogen chloride (Cl) | chlorination of a saturated carbon | -128 | -124 |
| OCc1nc(F)co1 ⇌ O=Cc1nc(F)co1 + hydrogen ([H][H]) | loss of hydrogen from the alcohol | 83 | 49 |
| OCc1nc(F)co1 + chlorine (ClCl) ⇌ OCc1nc(F)c(Cl)o1 + hydrogen chloride (Cl) | chlorination of the aromatic ring | -99 | -97 |
| CC(=O)n1ccc(O)c1 + nitric acid (O[N+](=O)[O-]) ⇌ CC(=O)n1ccc(O)c1[N+](=O)[O-] + water (O) | nitration of the aromatic ring with nitric acid | -120 | -111 |
| CC(=O)n1ccc(O)c1 + methane (C) ⇌ ethane (CC) + O=Cn1ccc(O)c1 | exchange of groups with methane | 37 | 34 |
| CC(=O)n1ccc(O)c1 + nitric acid (O[N+](=O)[O-]) ⇌ CC(=O)n1cc(O)c([N+](=O)[O-])c1 + water (O) | nitration of the aromatic ring with nitric acid | -134 | -126 |
| CC(=O)n1ccc(O)c1 + methylamine (CN) ⇌ CN=C(C)n1ccc(O)c1 + water (O) | imine formation with methylamine | 21 | 24 |
| CC(=O)n1ccc(O)c1 + hydrogen ([H][H]) ⇌ CC(O)n1ccc(O)c1 | hydrogenation of the C=O bond | -25 | 9 |
| CC(=O)n1ccc(O)c1 + hydrogen cyanide (C#N) ⇌ CC(O)(C#N)n1ccc(O)c1 | addition of hydrogen cyanide to the carbonyl group | 9 | 55 |
| CC(=O)n1ccc(O)c1 + water (O) ⇌ CC(O)(O)n1ccc(O)c1 | hydration of the carbonyl group | 13 | 60 |
| CC(=O)n1ccc(O)c1 + hydroxylamine (NO) ⇌ CC(=NO)n1ccc(O)c1 + water (O) | oxime formation | -5 | 0 |
| COCC(O)C(=O)CO + methylamine (CN) ⇌ CN=C(CO)C(O)COC + water (O) | imine formation with methylamine | -9 | -1 |
| COCC(O)C(=O)CO + methane (C) ⇌ CC(O)C(=O)CO + dimethyl ether (COC) | exchange of groups with methane | 22 | 15 |
| COCC(O)C(=O)CO + chlorine (ClCl) ⇌ COCC(O)C(=O)C(O)Cl + hydrogen chloride (Cl) | chlorination of a saturated carbon | -126 | -121 |
| COCC(O)C(=O)CO + hydrogen cyanide (C#N) ⇌ COCC(O)C(O)(C#N)CO | addition of hydrogen cyanide to the carbonyl group | -51 | -2 |
| COCC(O)C(=O)CO + hydroxylamine (NO) ⇌ COCC(O)C(CO)=NO + water (O) | oxime formation | -42 | -33 |
| COCC(O)C(=O)CO + hydrogen ([H][H]) ⇌ COCC(O)C(O)CO | hydrogenation of the C=O bond | -68 | -28 |
| COCC(O)C(=O)CO ⇌ COCC(=O)C(=O)CO + hydrogen ([H][H]) | loss of hydrogen from the alcohol | 96 | 58 |
| COCC(O)C(=O)CO + methane (C) ⇌ ethanol (CCO) + COCC(O)C=O | exchange of groups with methane | 44 | 34 |
| CC(O)B(O)O + chlorine (ClCl) ⇌ CC(O)(Cl)B(O)O + hydrogen chloride (Cl) | chlorination of a saturated carbon | -139 | -135 |
| CC(O)B(O)O + methane (C) ⇌ ethane (CC) + OCB(O)O | exchange of groups with methane | 21 | 17 |
| CC(O)B(O)O ⇌ CC(=O)B(O)O + hydrogen ([H][H]) | loss of hydrogen from the alcohol | 71 | 34 |
| CC(O)B(O)O + chlorine (ClCl) ⇌ OB(O)C(O)CCl + hydrogen chloride (Cl) | chlorination of a saturated carbon | -127 | -124 |
| CC(O)B(O)O ⇌ C=CB(O)O + water (O) | loss of water | 42 | -5 |
| CC(C)(CC=O)C(N)=O + chlorine (ClCl) ⇌ CC(C)(C(N)=O)C(Cl)C=O + hydrogen chloride (Cl) | chlorination of a saturated carbon | -115 | -112 |
| CC(C)(CC=O)C(N)=O + methylamine (CN) ⇌ CN=CCC(C)(C)C(N)=O + water (O) | imine formation with methylamine | -23 | -16 |
| CC(C)(CC=O)C(N)=O + water (O) ⇌ CC(C)(CC=O)C(=O)O + ammonia (N) | hydrolysis of the C(=O)-N bond | 6 | 5 |
| CC(C)(CC=O)C(N)=O + water (O) ⇌ CC(C)(CC(O)O)C(N)=O | hydration of the carbonyl group | -32 | 17 |
| CC(C)(CC=O)C(N)=O + hydrogen cyanide (C#N) ⇌ CC(C)(CC(O)C#N)C(N)=O | addition of hydrogen cyanide to the carbonyl group | -59 | -11 |
| CC(C)(CC=O)C(N)=O + hydrogen ([H][H]) ⇌ CC(C)(CCO)C(N)=O | hydrogenation of the C=O bond | -72 | -35 |
| CC(C)(CC=O)C(N)=O + hydrogen peroxide (OO) ⇌ CC(C)(CC(=O)O)C(N)=O + water (O) | oxidation of the C(=O)-H group with hydrogen peroxide | -368 | -362 |
| CC(C)(CC=O)C(N)=O + methane (C) ⇌ CC(C)CC=O + acetamide (CC(N)=O) | exchange of groups with methane | 19 | 1 |
| NCP(=O)(O)O + chlorine (ClCl) ⇌ NC(Cl)P(=O)(O)O + hydrogen chloride (Cl) | chlorination of a saturated carbon | -131 | -128 |
| ClCC=CC1CO1 + hydrogen bromide (Br) ⇌ ClCC(Br)CC1CO1 | addition of hydrogen bromide to the C=C bond | -73 | -27 |
| ClCC=CC1CO1 + hydrogen ([H][H]) ⇌ ClCCCC1CO1 | hydrogenation of the C=C bond | -123 | -86 |
| ClCC=CC1CO1 + chlorine (ClCl) ⇌ ClCC=CC1(Cl)CO1 + hydrogen chloride (Cl) | chlorination of a saturated carbon | -126 | -123 |
| ClCC=CC1CO1 + hydrogen chloride (Cl) ⇌ ClCC(Cl)CC1CO1 | addition of hydrogen chloride to the C=C bond | -64 | -18 |
| ClCC=CC1CO1 + water (O) ⇌ OCC(O)C=CCCl | opening of the epoxide with water | -91 | -46 |
| ClCC=CC1CO1 + hydrogen chloride (Cl) ⇌ ClCCC(Cl)C1CO1 | addition of hydrogen chloride to the C=C bond | -66 | -19 |
| ClCC=CC1CO1 + bromine (BrBr) ⇌ ClCC(Br)C(Br)C1CO1 | addition of bromine to the C=C bond | -118 | -68 |
| ClCC=CC1CO1 + chlorine (ClCl) ⇌ ClC(Cl)C=CC1CO1 + hydrogen chloride (Cl) | chlorination of a saturated carbon | -109 | -106 |
| CC(=O)OCC=CCl + water (O) ⇌ acetic acid (CC(=O)O) + OCC=CCl | hydrolysis of the C(=O)-O bond | 15 | 10 |
| CC(=O)OCC=CCl + chlorine (ClCl) ⇌ CC(=O)OC(Cl)C=CCl + hydrogen chloride (Cl) | chlorination of a saturated carbon | -121 | -118 |
| CC(=O)OCC=CCl + hydrogen bromide (Br) ⇌ CC(=O)OCC(Br)CCl | addition of hydrogen bromide to the C=C bond | -75 | -29 |
| CC(=O)OCC=CCl + 1,3-butadiene (C=CC=C) ⇌ CC(=O)OCC1CC=CCC1Cl | Diels-Alder reaction with 1,3-butadiene | -183 | -119 |
| CC(=O)OCC=CCl + water (O) ⇌ CC(=O)OCC(O)CCl | addition of water to the C=C bond | -57 | -6 |
| CC(=O)OCC=CCl + hydrogen bromide (Br) ⇌ CC(=O)OCCC(Cl)Br | addition of hydrogen bromide to the C=C bond | -66 | -20 |
| CC(=O)OCC=CCl + bromine (BrBr) ⇌ CC(=O)OCC(Br)C(Cl)Br | addition of bromine to the C=C bond | -102 | -52 |
| CC(=O)OCC=CCl + methane (C) ⇌ ethane (CC) + O=COCC=CCl | exchange of groups with methane | 42 | 42 |
| C=C=CCC#N + hydrogen ([H][H]) ⇌ C=CCCC#N | hydrogenation of the C=C bond | -170 | -133 |
| C=C=CCC#N + hydrogen bromide (Br) ⇌ CC(Br)=CCC#N | addition of hydrogen bromide to the C=C bond | -125 | -79 |
| C=C=CCC#N + methane (C) ⇌ allene (C=C=C) + CCC#N | exchange of groups with methane | 8 | 5 |
| C=C=CCC#N + hydrogen chloride (Cl) ⇌ C=C(Cl)CCC#N | addition of hydrogen chloride to the C=C bond | -116 | -69 |
| C=C=CCC#N + bromine (BrBr) ⇌ N#CCC=C(Br)CBr | addition of bromine to the C=C bond | -157 | -110 |
| C=C=CCC#N + chlorine (ClCl) ⇌ C=C=CC(Cl)C#N + hydrogen chloride (Cl) | chlorination of a saturated carbon | -97 | -95 |
| C=C=CCC#N + 1,3-butadiene (C=CC=C) ⇌ N#CCC=C1CC=CCC1 | Diels-Alder reaction with 1,3-butadiene | -215 | -154 |
| C=C=CCC#N + water (O) ⇌ C=C=CCC(N)=O | addition of water to the C≡N bond | -75 | -30 |
| N#CCC(=O)NCCO + water (O) ⇌ NC(=O)CC(=O)NCCO | addition of water to the C≡N bond | -87 | -39 |
| N#CCC(=O)NCCO + water (O) ⇌ N#CCC(=O)O + ethanolamine (NCCO) | hydrolysis of the C(=O)-N bond | 39 | 32 |
| N#CCC(=O)NCCO ⇌ N#CCC(=O)NCC=O + hydrogen ([H][H]) | loss of hydrogen from the alcohol | 78 | 39 |
| N#CCC(=O)NCCO + chlorine (ClCl) ⇌ N#CC(Cl)C(=O)NCCO + hydrogen chloride (Cl) | chlorination of a saturated carbon | -83 | -83 |
| N#CCC(=O)NCCO ⇌ C=CNC(=O)CC#N + water (O) | loss of water | 30 | -19 |
| N#CCC(=O)NCCO + methane (C) ⇌ CCC#N + O=CNCCO | exchange of groups with methane | 28 | 19 |
| N#CCC(=O)NCCO + methane (C) ⇌ hydrogen cyanide (C#N) + CCC(=O)NCCO | exchange of groups with methane | 33 | 30 |
| N#CCC(=O)NCCO + chlorine (ClCl) ⇌ N#CCC(=O)NCC(O)Cl + hydrogen chloride (Cl) | chlorination of a saturated carbon | -145 | -141 |